Reaction enthalpies from bond strengths, computed (isolated molecules, 298.15 K, bond dissociation enthalpies in kJ/mol, ±2 kJ/mol)

CSC1COC(c2ccccc2)C1 + C -> Cc1ccccc1 + CSC1CCOC1; broken C-C in CSC1COC(c2ccccc2)C1 413.0, C-H in C 438.0; formed C-C in Cc1ccccc1 431.1, C-H in CSC1CCOC1 393.6; ΔH 851.0 - 824.7 = 26.3 kJ/mol

CC(=O)OC(C)(C)CC(=O)O + C -> CC(=O)O + CC(=O)OC(C)(C)C; broken C-C in CC(=O)OC(C)(C)CC(=O)O 387.7, C-H in C 438.0; formed C-C in CC(=O)O 392.3, C-H in CC(=O)OC(C)(C)C 428.8; ΔH 825.7 - 821.1 = 4.6 kJ/mol